Computed enthalpies of homolysis (gas phase, 298.15 K, machine-learned potential, ±0.5 kcal/mol):

**N#CCOc1cccc(Br)c1**

bond: radicals formed | enthalpy of homolysis (kcal/mol)
C-O: [CH2]C#N + [O]c1cccc(Br)c1 | 55.1
C-Br: N#CCOc1c[c]ccc1 + [Br] | 81.8
C-H: N#C[CH]Oc1cccc(Br)c1 + [H] | 89.0
C-O: N#CC[O] + Brc1c[c]ccc1 | 102.1
C-C: [C]#N + [CH2]Oc1cccc(Br)c1 | 112.9
C-H: N#CCOc1c[c]cc(Br)c1 + [H] | 113.0
C-H: N#CCOc1[c]ccc(Br)c1 + [H] | 113.2
C-H: N#CCOc1[c]c(Br)ccc1 + [H] | 113.9
C-H: N#CCOc1cc[c]c(Br)c1 + [H] | 115.2

**N#CCOc1cccc(C(N)=O)c1**

C-O: [CH2]C#N + NC(=O)c1cccc([O])c1 | 55.5
C-H: N#C[CH]Oc1cccc(C(N)=O)c1 + [H] | 88.5
C-N: N#CCOc1cccc([C]=O)c1 + [NH2] | 98.9
C-C: N#CCOc1c[c]ccc1 + N[C]=O | 101.0
C-O: N#CC[O] + NC(=O)c1c[c]ccc1 | 103.0
C-H: N#CCOc1[c]c(C(N)=O)ccc1 + [H] | 110.7
N-H: N#CCOc1cccc(C([NH])=O)c1 + [H] | 110.9
C-H: N#CCOc1cc[c]c(C(N)=O)c1 + [H] | 112.3
C-H: N#CCOc1c[c]cc(C(N)=O)c1 + [H] | 113.1
C-C: [C]#N + [CH2]Oc1cccc(C(N)=O)c1 | 113.3
C-H: N#CCOc1[c]ccc(C(N)=O)c1 + [H] | 113.5

**N#CCOc1cccc(C2CC2)c1**

C-O: [CH2]C#N + [O]c1cccc(C2CC2)c1 | 54.8
C-H: N#C[CH]Oc1cccc(C2CC2)c1 + [H] | 88.6
C-H: N#CCOc1cccc([C]2CC2)c1 + [H] | 97.7
C-O: N#CC[O] + [c]1cccc(C2CC2)c1 | 102.8
C-H: N#CCOc1cccc(C2[CH]C2)c1 + [H] | 108.2
C-H: N#CCOc1[c]c(C2CC2)ccc1 + [H] | 111.8
C-H: N#CCOc1c[c]cc(C2CC2)c1 + [H] | 112.8
C-C: N#CCOc1c[c]ccc1 + [CH]1CC1 | 113.3
C-H: N#CCOc1[c]ccc(C2CC2)c1 + [H] | 113.3
C-H: N#CCOc1cc[c]c(C2CC2)c1 + [H] | 113.4
C-C: [C]#N + [CH2]Oc1cccc(C2CC2)c1 | 113.5

**N#CCOc1cccc(CO)c1**

C-O: [CH2]C#N + [O]c1cccc(CO)c1 | 54.7
C-O: [CH2]c1cccc(OCC#N)c1 + [OH] | 82.0
C-H: N#CCOc1cccc([CH]O)c1 + [H] | 82.8
C-H: N#C[CH]Oc1cccc(CO)c1 + [H] | 88.8
C-C: N#CCOc1c[c]ccc1 + [CH2]O | 99.6
C-O: N#CC[O] + OCc1c[c]ccc1 | 102.7
O-H: N#CCOc1cccc(C[O])c1 + [H] | 105.0
C-H: N#CCOc1c[c]cc(CO)c1 + [H] | 112.9
C-H: N#CCOc1[c]ccc(CO)c1 + [H] | 113.1
C-H: N#CCOc1[c]c(CO)ccc1 + [H] | 113.2
C-C: [C]#N + [CH2]Oc1cccc(CO)c1 | 113.3
C-H: N#CCOc1cc[c]c(CO)c1 + [H] | 113.9

**N#CCOc1cccc(Cc2ccccc2)c1**

C-O: [CH2]C#N + [O]c1cccc(Cc2ccccc2)c1 | 54.9
C-H: N#CCOc1cccc([CH]c2ccccc2)c1 + [H] | 82.4
C-H: N#C[CH]Oc1cccc(Cc2ccccc2)c1 + [H] | 89.2
C-C: N#CCOc1c[c]ccc1 + [CH2]c1ccccc1 | 91.7
C-C: [CH2]c1cccc(OCC#N)c1 + [c]1ccccc1 | 91.7
C-O: N#CC[O] + [c]1cccc(Cc2ccccc2)c1 | 103.2
C-H: N#CCOc1[c]c(Cc2ccccc2)ccc1 + [H] | 111.7
C-H: N#CCOc1cccc(Cc2c[c]ccc2)c1 + [H] | 112.6
C-H: N#CCOc1cccc(Cc2[c]cccc2)c1 + [H] | 112.7
C-H: N#CCOc1cccc(Cc2cc[c]cc2)c1 + [H] | 112.8
C-H: N#CCOc1c[c]cc(Cc2ccccc2)c1 + [H] | 112.8
C-H: N#CCOc1cc[c]c(Cc2ccccc2)c1 + [H] | 113.5
C-H: N#CCOc1[c]ccc(Cc2ccccc2)c1 + [H] | 113.6
C-C: [C]#N + [CH2]Oc1cccc(Cc2ccccc2)c1 | 113.7

**N#CCOc1cccc(F)c1**

C-O: [CH2]C#N + [O]c1cccc(F)c1 | 55.1
C-H: N#C[CH]Oc1cccc(F)c1 + [H] | 89.1
C-O: N#CC[O] + Fc1c[c]ccc1 | 102.3
C-C: [C]#N + [CH2]Oc1cccc(F)c1 | 113.0
C-H: N#CCOc1c[c]cc(F)c1 + [H] | 113.3
C-H: N#CCOc1[c]ccc(F)c1 + [H] | 113.6
C-H: N#CCOc1[c]c(F)ccc1 + [H] | 115.7
C-H: N#CCOc1cc[c]c(F)c1 + [H] | 116.3
C-F: N#CCOc1c[c]ccc1 + [F] | 126.4

**N#CCOc1cccc(N)c1**

C-O: [CH2]C#N + Nc1cccc([O])c1 | 54.3
C-H: N#C[CH]Oc1cccc(N)c1 + [H] | 88.3
N-H: N#CCOc1cccc([NH])c1 + [H] | 91.5
C-O: N#CC[O] + Nc1c[c]ccc1 | 102.8
C-N: N#CCOc1c[c]ccc1 + [NH2] | 104.8
C-H: N#CCOc1c[c]cc(N)c1 + [H] | 112.8
C-H: N#CCOc1[c]c(N)ccc1 + [H] | 113.2
C-C: [C]#N + [CH2]Oc1cccc(N)c1 | 113.4
C-H: N#CCOc1[c]ccc(N)c1 + [H] | 113.6
C-H: N#CCOc1cc[c]c(N)c1 + [H] | 114.3

**N#CCOc1cccc(O)c1**

C-O: [CH2]C#N + [O]c1cccc(O)c1 | 54.0
O-H: N#CCOc1cccc([O])c1 + [H] | 87.5
C-H: N#C[CH]Oc1cccc(O)c1 + [H] | 88.6
C-O: N#CC[O] + Oc1c[c]ccc1 | 102.6
C-O: N#CCOc1c[c]ccc1 + [OH] | 111.7
C-H: N#CCOc1c[c]cc(O)c1 + [H] | 113.0
C-C: [C]#N + [CH2]Oc1cccc(O)c1 | 113.1
C-H: N#CCOc1[c]ccc(O)c1 + [H] | 113.6
C-H: N#CCOc1cc[c]c(O)c1 + [H] | 114.4
C-H: N#CCOc1[c]c(O)ccc1 + [H] | 114.6